## Computed reaction enthalpies from bond strengths (isolated molecules, 298.15 K, bond dissociation enthalpies in kcal/mol, machine-learned potential, ±0.5 kcal/mol)

CC1CN(C(=O)O)CCO1 + ammonia (N) -> NC(=O)O + CC1CNCCO1
Broken: C-N in CC1CN(C(=O)O)CCO1 96.8, N-H in ammonia (N) 107.2
Formed: C-N in NC(=O)O 104.0, N-H in CC1CNCCO1 94.6
ΔH = 204.0 - 198.6 = 5.4 kcal/mol

CC1CN(C2CC2)CCO1 + methane (C) -> CCC1CN(C2CC2)CCO1 + hydrogen ([H][H])
Broken: C-H in CC1CN(C2CC2)CCO1 102.8, C-H in methane (C) 104.7
Formed: C-C in CCC1CN(C2CC2)CCO1 90.7, H-H in hydrogen ([H][H]) 104.1
ΔH = 207.5 - 194.8 = 12.7 kcal/mol